Geometry (calculated, isolated molecules, Å, at the energy minimum)

**C#CCOC(=S)CP(C)C, C7H11OPS**

21
C#CCOC(=S)CP(C)C C7H11OPS
C 1.17 -0.41 -0.10
H 2.13 0.41 2.23
H 1.27 -1.75 -1.75
O 0.63 -0.48 1.12
H 0.40 0.05 -3.70
C -0.26 0.04 4.35
C -0.28 0.48 -2.96
H -1.11 0.95 -3.49
C 0.56 -1.43 -0.99
H -1.18 0.98 -0.28
C 1.05 0.49 2.08
S 2.31 0.68 -0.56
H 0.25 -2.29 -0.40
C -1.81 0.17 -0.64
H -2.11 -0.45 0.20
H -2.70 0.59 -1.09
H -0.78 -0.14 5.26
H 0.85 1.49 1.71
H 0.26 1.24 -2.39
P -0.97 -0.85 -1.91
C 0.33 0.23 3.32

Rotational constants (GHz): 1.433, 0.605, 0.482

**C=C(C)CC(=S)OCN, C6H11NOS**

20
C=C(C)CC(=S)OCN C6H11NOS
H 2.28 1.08 1.72
H -1.03 -0.43 -2.02
H 3.35 1.90 -0.23
C -2.51 0.84 0.53
N 3.41 0.92 0.01
H -2.25 -2.18 -0.49
H 3.50 0.36 -0.82
H 2.44 -0.57 1.04
O 1.01 0.67 0.23
H -3.22 0.63 1.31
C -1.94 -1.57 0.37
C -1.80 -0.14 -0.03
H -0.84 1.22 -1.38
C -0.80 0.16 -1.13
H -2.39 1.87 0.23
S 1.48 -1.41 -1.33
C 2.34 0.49 0.82
C 0.61 -0.17 -0.71
H -2.66 -1.69 1.16
H -0.98 -1.98 0.70

Rotational constants (GHz): 2.177, 0.863, 0.708

**C=C(C)CC(=S)OCc1ccc(C#N)cc1, C13H13NOS**

29
C=C(C)CC(=S)OCc1ccc(C#N)cc1 C13H13NOS
N -1.19 -4.48 3.26
O 0.34 2.03 -0.17
H 0.46 2.60 -2.58
H 1.70 1.40 -3.02
H -2.26 0.26 -3.22
H 0.98 -1.10 -3.15
C 0.55 -1.45 3.06
C 0.84 1.59 -2.39
C -1.48 0.98 -3.01
C -0.55 -2.08 2.50
S 2.70 0.87 -0.45
C 0.13 0.49 1.68
H 1.77 0.32 3.06
C 0.12 -0.86 -2.52
H -1.56 0.35 0.36
C 0.48 1.88 1.25
H 0.41 -1.09 -1.49
H -0.22 2.61 1.66
C 0.89 -0.17 2.65
C -0.90 -3.41 2.92
C -1.32 -1.44 1.53
H -2.17 -1.94 1.10
C -0.98 -0.15 1.13
C -0.25 0.58 -2.66
H 1.15 -1.96 3.81
H 1.50 2.14 1.55
C 1.29 1.52 -0.95
H -1.73 2.03 -3.11
H -0.71 -1.51 -2.80

Rotational constants (GHz): 0.753, 0.294, 0.254